Bonds broken and formed, calculated (isolated molecules, 298.15 K, bond dissociation enthalpies in kJ/mol, ±2 kJ/mol)

CC(C)C1CC(=O)N(F)C1 + OO (hydrogen peroxide) → CC(O)C1CC(=O)N(F)C1 + CO (methanol)
Broken: C-C in CC(C)C1CC(=O)N(F)C1 372, O-O in OO (hydrogen peroxide) 210
Formed: C-O in CC(O)C1CC(=O)N(F)C1 402, C-O in CO (methanol) 384
ΔH = 582 - 786 = -204 kJ/mol